## Effects of one substituent (calculated, gas phase, 298.15 K, machine-learned potential, ±0.5 kcal/mol)

### Bond dissociation enthalpy

substituent: molecule; product; bond dissociation enthalpy (kcal/mol)
fluoro: CC(=O)CCC(=O)OC(C)CF; [CH2]C(CF)OC(=O)CCC(C)=O + [H]; 103.0
2-thienyl: CC(=O)CCC(=O)OC(C)Cc1cccs1; [CH2]C(Cc1cccs1)OC(=O)CCC(C)=O + [H]; 103.0
hydroxymethyl: CC(=O)CCC(=O)OC(C)CCO; [CH2]C(CCO)OC(=O)CCC(C)=O + [H]; 103.0
tert-butyl: CC(=O)CCC(=O)OC(C)CC(C)(C)C; [CH2]C(CC(C)(C)C)OC(=O)CCC(C)=O + [H]; 103.2
H: CC(=O)CCC(=O)OC(C)C; [CH2]C(C)OC(=O)CCC(C)=O + [H]; 103.0
benzyl: CC(=O)CCC(=O)OC(C)CCc1ccccc1; [CH2]C(CCc1ccccc1)OC(=O)CCC(C)=O + [H]; 102.9
2-oxopropyl: CC(=O)CCC(=O)OC(C)CCC(C)=O; [CH2]C(CCC(C)=O)OC(=O)CCC(C)=O + [H]; 102.6

mercapto: O=C(CC1CC1)c1cccc(S)c1; O=[C]c1cccc(S)c1 + [CH2]C1CC1; 81.3
cyclopropyl: O=C(CC1CC1)c1cccc(C2CC2)c1; O=[C]c1cccc(C2CC2)c1 + [CH2]C1CC1; 80.5
carbamoyl: NC(=O)c1cccc(C(=O)CC2CC2)c1; NC(=O)c1cccc([C]=O)c1 + [CH2]C1CC1; 81.7
amino: Nc1cccc(C(=O)CC2CC2)c1; Nc1cccc([C]=O)c1 + [CH2]C1CC1; 81.0
tert-butyl: CC(C)(C)c1cccc(C(=O)CC2CC2)c1; CC(C)(C)c1cccc([C]=O)c1 + [CH2]C1CC1; 81.0
ethyl: CCc1cccc(C(=O)CC2CC2)c1; CCc1cccc([C]=O)c1 + [CH2]C1CC1; 80.9
cyano: N#Cc1cccc(C(=O)CC2CC2)c1; N#Cc1cccc([C]=O)c1 + [CH2]C1CC1; 82.2
acetyl: CC(=O)c1cccc(C(=O)CC2CC2)c1; CC(=O)c1cccc([C]=O)c1 + [CH2]C1CC1; 81.5
isopropyl: CC(C)c1cccc(C(=O)CC2CC2)c1; CC(C)c1cccc([C]=O)c1 + [CH2]C1CC1; 80.9
hydroxy: O=C(CC1CC1)c1cccc(O)c1; O=[C]c1cccc(O)c1 + [CH2]C1CC1; 81.4
methylsulfonyl: CS(=O)(=O)c1cccc(C(=O)CC2CC2)c1; CS(=O)(=O)c1cccc([C]=O)c1 + [CH2]C1CC1; 82.3
acetamido: CC(=O)Nc1cccc(C(=O)CC2CC2)c1; CC(=O)Nc1cccc([C]=O)c1 + [CH2]C1CC1; 81.6

### Proton affinity

substituent: molecule; product; proton affinity (kcal/mol)
cyclopropyl: O=[N+]([O-])c1ncccc1C1CC1; O=[N+]([O-])c1[nH+]cccc1C1CC1; 212.9
amino: Nc1cccnc1[N+](=O)[O-]; Nc1ccc[nH+]c1[N+](=O)[O-]; 217.0
isopropyl: CC(C)c1cccnc1[N+](=O)[O-]; CC(C)c1ccc[nH+]c1[N+](=O)[O-]; 213.1
methylsulfonyl: CS(=O)(=O)c1cccnc1[N+](=O)[O-]; CS(=O)(=O)c1ccc[nH+]c1[N+](=O)[O-]; 200.9
fluoro: O=[N+]([O-])c1ncccc1F; O=[N+]([O-])c1[nH+]cccc1F; 203.1
benzyl: O=[N+]([O-])c1ncccc1Cc1ccccc1; O=[N+]([O-])c1[nH+]cccc1Cc1ccccc1; 214.7
hydroxy: O=[N+]([O-])c1ncccc1O; O=[N+]([O-])c1[nH+]cccc1O; 207.8
formyl: O=Cc1cccnc1[N+](=O)[O-]; O=Cc1ccc[nH+]c1[N+](=O)[O-]; 202.9
chloro: O=[N+]([O-])c1ncccc1Cl; O=[N+]([O-])c1[nH+]cccc1Cl; 204.2
acetoxy: CC(=O)Oc1cccnc1[N+](=O)[O-]; CC(=O)Oc1ccc[nH+]c1[N+](=O)[O-]; 210.4
ethynyl: C#Cc1cccnc1[N+](=O)[O-]; C#Cc1ccc[nH+]c1[N+](=O)[O-]; 208.6
hydroxymethyl: O=[N+]([O-])c1ncccc1CO; O=[N+]([O-])c1[nH+]cccc1CO; 212.0